# Reaction thermochemistry, computed (gas phase, 298.15 K, from a machine-learned potential, ±3 kJ/mol)

{"reaction": "Cc1ccc(C=CC(O)CO)cc1 + O[N+](=O)[O-] → Cc1ccc(C=CC(O)CO)c([N+](=O)[O-])c1 + O", "type": "nitration of the aromatic ring with nitric acid", "delta_h_kj_per_mol": -114.2}
{"reaction": "Cc1ccc(C=CC(O)CO)cc1 + O[N+](=O)[O-] → Cc1ccc(C=CC(O)CO)cc1[N+](=O)[O-] + O", "type": "nitration of the aromatic ring with nitric acid", "delta_h_kj_per_mol": -118.9}
{"reaction": "FC1CCCC(F)C1 + ClCl → FC1CCCC(F)(Cl)C1 + Cl", "type": "chlorination of a saturated carbon", "delta_h_kj_per_mol": -135.5}
{"reaction": "FC1CCCC(F)C1 + ClCl → FC1CCCC(F)C1Cl + Cl", "type": "chlorination of a saturated carbon", "delta_h_kj_per_mol": -116.7}
{"reaction": "C#CCC(=O)C=CCC(C)(C)C + C → C#CCC(=O)C=C + CCC(C)(C)C", "type": "exchange of groups with methane", "delta_h_kj_per_mol": 33.2}
{"reaction": "C#CCC(=O)C=CCC(C)(C)C + [H][H] → C#CCC(O)C=CCC(C)(C)C", "type": "hydrogenation of the C=O bond", "delta_h_kj_per_mol": -57.5}
{"reaction": "CC(=O)Nc1ccc(N)c(Cl)c1 + O[N+](=O)[O-] → CC(=O)Nc1cc(Cl)c(N)cc1[N+](=O)[O-] + O", "type": "nitration of the aromatic ring with nitric acid", "delta_h_kj_per_mol": -127.7}
{"reaction": "CC(=O)Nc1ccc(N)c(Cl)c1 + ClCl → Nc1ccc(NC(=O)CCl)cc1Cl + Cl", "type": "chlorination of a saturated carbon", "delta_h_kj_per_mol": -114.1}
{"reaction": "COc1cc(S(N)(=O)=O)ccn1 + O[N+](=O)[O-] → COc1cc(S(N)(=O)=O)c([N+](=O)[O-])cn1 + O", "type": "nitration of the aromatic ring with nitric acid", "delta_h_kj_per_mol": -100.8}
{"reaction": "COc1cc(S(N)(=O)=O)ccn1 + ClCl → COc1cc(S(N)(=O)=O)c(Cl)cn1 + Cl", "type": "chlorination of the aromatic ring", "delta_h_kj_per_mol": -107.0}
{"reaction": "CC(=O)ONC(=S)Nc1ccc(C)cc1 + ClCl → CC(=O)ONC(=S)Nc1ccc(C)c(Cl)c1 + Cl", "type": "chlorination of the aromatic ring", "delta_h_kj_per_mol": -125.2}
{"reaction": "CC(=O)ONC(=S)Nc1ccc(C)cc1 + O[N+](=O)[O-] → CC(=O)ONC(=S)Nc1ccc(C)c([N+](=O)[O-])c1 + O", "type": "nitration of the aromatic ring with nitric acid", "delta_h_kj_per_mol": -118.8}
{"reaction": "SCNc1cccc(S)c1 + O[N+](=O)[O-] → O=[N+]([O-])c1c(S)cccc1NCS + O", "type": "nitration of the aromatic ring with nitric acid", "delta_h_kj_per_mol": -107.8}
{"reaction": "SCNc1cccc(S)c1 + O[N+](=O)[O-] → O=[N+]([O-])c1ccc(S)cc1NCS + O", "type": "nitration of the aromatic ring with nitric acid", "delta_h_kj_per_mol": -131.9}
{"reaction": "CC(=O)NCS(=O)(=O)NCCO + O → CC(=O)O + NCS(=O)(=O)NCCO", "type": "hydrolysis of the C(=O)-N bond", "delta_h_kj_per_mol": 16.9}
{"reaction": "CC(=O)NCS(=O)(=O)NCCO + ClCl → CC(=O)NC(Cl)S(=O)(=O)NCCO + Cl", "type": "chlorination of a saturated carbon", "delta_h_kj_per_mol": -116.7}
{"reaction": "C1CNC2CCCC2C1 + ClCl → ClC1CCNC2CCCC12 + Cl", "type": "chlorination of a saturated carbon", "delta_h_kj_per_mol": -134.6}
{"reaction": "C1CNC2CCCC2C1 + ClCl → ClC12CCCNC1CCC2 + Cl", "type": "chlorination of a saturated carbon", "delta_h_kj_per_mol": -144.5}
{"reaction": "CC(=O)c1cnccc1[N+](=O)[O-] + [H][H] → CC(O)c1cnccc1[N+](=O)[O-]", "type": "hydrogenation of the C=O bond", "delta_h_kj_per_mol": -68.8}
{"reaction": "CC(=O)c1cnccc1[N+](=O)[O-] + ClCl → CC(=O)c1cnc(Cl)cc1[N+](=O)[O-] + Cl", "type": "chlorination of the aromatic ring", "delta_h_kj_per_mol": -121.3}
{"reaction": "CSc1ccc(Cc2ccccc2)s1 + ClCl → CSc1cc(Cl)c(Cc2ccccc2)s1 + Cl", "type": "chlorination of the aromatic ring", "delta_h_kj_per_mol": -119.4}
{"reaction": "CSc1ccc(Cc2ccccc2)s1 + O[N+](=O)[O-] → CSc1ccc(Cc2cccc([N+](=O)[O-])c2)s1 + O", "type": "nitration of the aromatic ring with nitric acid", "delta_h_kj_per_mol": -127.9}
{"reaction": "O=C(O)c1cccc2cc(Br)[nH]c12 + O[N+](=O)[O-] → O=C(O)c1c([N+](=O)[O-])ccc2cc(Br)[nH]c12 + O", "type": "nitration of the aromatic ring with nitric acid", "delta_h_kj_per_mol": -92.1}
{"reaction": "O=C(O)c1cccc2cc(Br)[nH]c12 + CO → COC(=O)c1cccc2cc(Br)[nH]c12 + O", "type": "esterification with methanol", "delta_h_kj_per_mol": -20.9}